# Vibrations (calculated, isolated molecules, harmonic)

## COC/C=C/C=C/C=C\CC(=O)O, C10H14O3

Vibrational wavenumbers, cm⁻¹: 10, 33, 38, 56, 70, 92, 119, 159, 194, 195, 230, 249, 301, 325, 382, 440, 448, 494, 522, 592, 645, 659, 700, 732, 793, 885, 908, 932, 949, 964, 996, 1021, 1026, 1040, 1071, 1139, 1158, 1175, 1181, 1188, 1217, 1228, 1249, 1269, 1272, 1297, 1322, 1333, 1336, 1399, 1424, 1451, 1455, 1481, 1501, 1506, 1522, 1639, 1690, 1704, 1822, 2956, 2977, 2996, 3028, 3052, 3103, 3138, 3143, 3151, 3154, 3161, 3180, 3196, 3773
Zero-point energy: 587.6 kJ/mol
Entropy at 298.15 K (vibrations below 60 cm^-1 counted as 60): 518.9 J/(mol K)
Rotational constants (GHz): 1.864, 0.188, 0.172

## COC/C=C/C=C\C=C/CC(=O)O, C10H14O3

Vibrational wavenumbers, cm⁻¹: 6, 27, 45, 52, 69, 82, 101, 165, 191, 212, 219, 238, 320, 347, 360, 453, 474, 521, 530, 632, 648, 654, 718, 724, 791, 841, 908, 933, 953, 973, 989, 1001, 1015, 1040, 1073, 1084, 1155, 1172, 1176, 1188, 1226, 1231, 1248, 1269, 1275, 1292, 1304, 1332, 1387, 1416, 1425, 1453, 1480, 1482, 1501, 1505, 1521, 1622, 1685, 1701, 1823, 2957, 2978, 2996, 3035, 3053, 3085, 3145, 3148, 3150, 3172, 3179, 3198, 3207, 3774
Zero-point energy: 588.2 kJ/mol
Entropy at 298.15 K (vibrations below 60 cm^-1 counted as 60): 518.8 J/(mol K)
Rotational constants (GHz): 2.326, 0.191, 0.178

## COc1cncc(/C=N\O)c1CN, C8H11N3O2

Vibrational wavenumbers, cm⁻¹: 62, 73, 94, 107, 144, 182, 203, 236, 263, 288, 307, 349, 372, 415, 458, 497, 529, 552, 593, 627, 672, 752, 805, 832, 875, 880, 898, 919, 933, 948, 1001, 1100, 1118, 1173, 1183, 1196, 1212, 1228, 1258, 1308, 1322, 1336, 1372, 1387, 1404, 1454, 1484, 1487, 1508, 1512, 1521, 1617, 1626, 1663, 1695, 3028, 3078, 3100, 3148, 3161, 3165, 3174, 3200, 3505, 3592, 3837
Zero-point energy: 508.5 kJ/mol
Entropy at 298.15 K (vibrations below 60 cm^-1 counted as 60): 462.8 J/(mol K)
Rotational constants (GHz): 1.172, 0.640, 0.481

## CC(=O)N(N)C(=O)c1cccc(C(=O)[C@H]2CCS[C@@H](CN)C2)c1, C16H21N3O3S

Vibrational wavenumbers, cm⁻¹: 13, 27, 32, 49, 52, 69, 87, 99, 102, 140, 148, 164, 181, 196, 211, 213, 223, 234, 251, 269, 279, 302, 310, 340, 379, 400, 406, 420, 429, 440, 453, 503, 517, 542, 594, 620, 652, 660, 674, 688, 704, 722, 741, 769, 810, 832, 847, 867, 892, 908, 928, 950, 952, 976, 996, 1004, 1015, 1017, 1028, 1035, 1065, 1066, 1068, 1084, 1107, 1122, 1122, 1139, 1148, 1188, 1189, 1202, 1218, 1247, 1259, 1277, 1296, 1305, 1312, 1319, 1330, 1344, 1348, 1360, 1364, 1377, 1386, 1412, 1414, 1435, 1464, 1466, 1470, 1477, 1486, 1491, 1515, 1518, 1632, 1647, 1658, 1712, 1736, 1748, 1763, 2981, 3023, 3032, 3032, 3034, 3036, 3064, 3073, 3084, 3095, 3107, 3156, 3174, 3191, 3204, 3213, 3218, 3469, 3504, 3538, 3592
Zero-point energy: 947.9 kJ/mol
Entropy at 298.15 K (vibrations below 60 cm^-1 counted as 60): 669.3 J/(mol K)
Rotational constants (GHz): 0.599, 0.084, 0.080

## C=COc1nccc2nc(NO)ccc12, C10H9N3O2

Vibrational wavenumbers, cm⁻¹: 44, 55, 100, 122, 141, 181, 209, 262, 290, 297, 389, 417, 452, 466, 477, 528, 542, 564, 598, 670, 679, 708, 716, 761, 790, 806, 838, 850, 874, 875, 967, 984, 990, 998, 1015, 1062, 1088, 1114, 1164, 1200, 1217, 1285, 1315, 1322, 1353, 1402, 1409, 1425, 1429, 1441, 1510, 1530, 1569, 1626, 1646, 1664, 1698, 3174, 3192, 3198, 3222, 3223, 3243, 3277, 3545, 3570
Zero-point energy: 477.1 kJ/mol
Entropy at 298.15 K (vibrations below 60 cm^-1 counted as 60): 464.5 J/(mol K)
Rotational constants (GHz): 1.464, 0.347, 0.281

## C=COc1ccccc1, C8H8O

Vibrational wavenumbers, cm⁻¹: 61, 88, 196, 265, 392, 420, 440, 511, 603, 622, 703, 719, 768, 818, 839, 872, 911, 977, 984, 986, 1000, 1019, 1046, 1099, 1170, 1185, 1192, 1278, 1324, 1339, 1355, 1431, 1492, 1531, 1640, 1648, 1701, 3168, 3182, 3186, 3194, 3206, 3211, 3216, 3277
Zero-point energy: 360.5 kJ/mol
Entropy at 298.15 K (vibrations below 60 cm^-1 counted as 60): 366.4 J/(mol K)
Rotational constants (GHz): 4.947, 1.004, 0.847